## Computed geometry (gas phase, Å, at the energy minimum)

### COC/C=C/[C@H](C=O)CCO, C8H14O3

25
C8H14O3
H 1.9032 -0.4565 2.8979
H -2.2590 0.5120 -1.3220
C -0.4692 -0.4267 -0.6659
H -2.3591 2.1912 -3.0059
H 1.1594 0.8553 -0.8772
H -1.6823 1.0348 -4.1742
H -0.0905 0.7539 3.5649
C -1.3122 0.1553 -1.7503
H -0.9248 -1.2403 -0.1109
C -1.4309 1.7768 -3.4105
C 0.7426 0.0174 -0.3341
C 1.4072 -2.0704 0.8508
O 1.2273 -2.7142 1.8587
H 1.5116 -2.5811 -0.1220
H -0.2655 -1.6054 2.8145
H 1.8393 1.1077 2.1026
C -0.0757 0.3113 2.5644
H -0.8503 2.5743 -3.8640
H -0.5762 1.0029 1.8879
O -0.6410 1.2098 -2.3915
C 1.5638 -0.5695 0.7841
O -0.8376 -0.8829 2.5385
C 1.3714 0.1219 2.1394
H 2.6188 -0.4503 0.5018
H -1.5703 -0.6275 -2.4770

Rotational constants (GHz): 1.969, 0.516, 0.486

### COC/C=C\[C@H](C=O)CCO, C8H14O3

25
C8H14O3
H -2.8713 -0.0115 0.7429
H -0.4199 2.1701 2.5113
H 2.7152 0.6899 -2.9107
H 1.0475 1.3138 -2.8794
H -0.4091 -0.6649 -1.4812
C -1.6533 -1.4880 -0.2324
C -1.9563 -0.5699 0.9418
C 1.7728 0.5890 -0.4642
H -2.1382 -1.1683 1.8372
H 1.3873 -0.2797 -3.5905
H -2.5229 -2.1129 -0.4337
C -1.1479 1.3510 2.3613
C 0.4699 -0.2678 1.5078
O 1.4423 -0.2458 -1.5690
C 1.5961 -0.2031 0.7922
H 0.4557 -0.9123 2.3815
H -0.8205 -2.1519 0.0133
H -0.7070 1.0613 0.3270
O -2.0961 1.2318 3.0966
H 2.8116 0.9186 -0.5624
C -0.8305 0.4252 1.2068
H 2.4398 -0.8067 1.1016
C 1.6637 0.4140 -2.8026
O -1.3682 -0.7627 -1.4168
H 1.1391 1.4808 -0.4788

Rotational constants (GHz): 1.594, 0.676, 0.547

### CCC(=O)c1nnon1, C4H5N3O2

14
C4H5N3O2
H 0.3235 -1.5481 0.1471
H 0.3681 -0.4409 1.4832
N -3.3316 1.2185 -0.9106
O -3.4066 0.1332 -0.0028
C -1.3852 0.5374 -0.3991
N -2.1547 -0.2565 0.2854
C 0.1093 0.4783 -0.3973
O 0.7292 1.2653 -1.0693
C 2.2481 -0.5665 0.3971
H 2.6618 -1.3519 1.0253
C 0.7330 -0.5858 0.4635
H 2.5931 -0.7192 -0.6227
H 2.6384 0.3905 0.7353
N -2.1264 1.4457 -1.1350

Rotational constants (GHz): 4.700, 1.017, 0.845